## Electron affinities of radicals (calculated, gas phase, 298.15 K, ±0.5 kcal/mol)

| radical | anion | electron affinity (kcal/mol) |
| --- | --- | --- |
| [O]CCC(c1ccccc1)C(F)F | [O-]CCC(c1ccccc1)C(F)F | 54.6 |
| CC(Cl)CC([O])=O | CC(Cl)CC(=O)[O-] | 87.2 |